Bonds broken and formed (computed, gas phase, 298.15 K, bond dissociation enthalpies in kJ/mol, ±2 kJ/mol)

COCC(CC(C)C)C(=O)O + O -> COCC(O)C(=O)O + CC(C)C: ΔH 36 kJ/mol
  broken: C-C in COCC(CC(C)C)C(=O)O 347, O-H in O 496
  formed: C-O in COCC(O)C(=O)O 381, C-H in CC(C)C 426

FC(=Cc1ccccc1)C1CC1 + Cl -> FC(=Cc1cccc(Cl)c1)C1CC1 + [H][H]: ΔH 62 kJ/mol
  broken: C-H in FC(=Cc1ccccc1)C1CC1 471, Cl-H in Cl 431
  formed: C-Cl in FC(=Cc1cccc(Cl)c1)C1CC1 405, H-H in [H][H] 435